**Geometry, computed (isolated molecules, Å, at the energy minimum)**

21
C7H10N2O2
C 0.0272 -1.4779 -0.6018
C -1.2461 -1.3191 0.2193
H -2.0604 -0.9948 -0.4351
H -0.1334 -2.1479 -1.4454
H -0.3043 0.2729 -1.7876
O -0.7778 1.8936 2.8957
H -1.9868 -0.1187 1.8707
H -1.5460 -2.2759 0.6445
O 0.4087 2.9909 1.4519
N 0.6836 0.7811 0.0251
H -0.3161 -0.6515 2.0548
C -0.5510 0.9940 0.7367
C -1.0561 -0.2967 1.3376
H -1.3336 1.4662 0.1236
C 1.7205 -0.2029 -1.8879
H 1.0562 1.6713 -0.2816
C 0.4809 -0.1146 -1.1186
H 0.8291 -1.8902 0.0117
N -0.2738 2.0390 1.7969
H 3.6397 -0.3416 -3.0845
C 2.7393 -0.2772 -2.5260

Structure: C#C[C@H]1CCC[C@@H]([N+](=O)[O-])N1

19
C7H11N
H 0.2252 1.0041 -2.1835
C -0.1583 -1.7134 2.3652
H -0.3788 -1.6211 -0.7657
H 1.1453 -0.4942 -2.3250
C 0.5433 0.1091 -1.6444
H -2.3395 -0.3501 -0.0666
H 0.0746 -2.5809 2.9310
H 0.1518 2.2094 0.1212
C -0.6908 -0.6710 -1.2217
C 1.3584 0.5103 -0.4193
C 0.4849 1.2722 0.5703
H 1.0374 1.5072 1.4799
H -1.3124 -0.9035 -2.0854
H 1.7524 -0.3874 0.0639
H -1.4268 1.0967 1.5309
H 2.2137 1.1215 -0.7088
N -1.4879 0.1417 -0.3035
C -0.7684 0.4698 0.9285
C -0.4241 -0.7203 1.7331

Structure: C#C[C@H]1CCCCN1

31
C11H19N
H 3.6843 2.5393 1.2778
H -3.4704 -2.0500 -2.3275
H 2.0511 2.5551 2.0819
C 1.2662 -0.6581 1.5373
H -3.6433 -1.0921 -0.7891
H -1.6146 -2.4199 0.7775
H -2.5818 0.8857 -1.8824
H 0.2382 1.1809 1.1763
H 0.1351 0.7569 -1.2329
C 1.9725 2.7569 -0.1287
H 0.2818 -2.3564 2.4457
C -0.9597 -0.6982 -0.3243
C 2.6208 2.3872 1.1793
H 2.0085 -1.2798 1.0298
C 0.9267 0.5124 0.6255
H -0.6666 -0.8799 2.4452
H -1.6692 -0.0437 0.2166
H 0.9731 3.1670 -0.0860
H -2.4001 -0.0527 -3.4332
H 1.7186 -0.2806 2.4559
C -2.4403 -0.0761 -2.3553
H -0.0401 -2.5954 -0.0011
C -1.5945 -1.0835 -1.6285
H -0.9905 -1.7399 -2.2413
H 2.8945 0.7537 -0.2864
H 2.5980 3.1604 -0.9099
C -0.6771 -1.9057 0.5588
C 2.1401 1.3128 0.2517
C 0.0221 -1.4833 1.8457
C -3.0803 -1.2684 -1.6945
N 0.2967 -0.0046 -0.5840

Structure: C1C[C@H](C2CC2)N[C@H](C2CC2)C1